## Effects of one substituent, calculated (isolated molecules, 298.15 K, ±0.5 kcal/mol)

### Bond dissociation enthalpy

substituent: molecule; product; bond dissociation enthalpy (kcal/mol)
silyl: CC(=O)OC([SiH3])CC(C)C; C[C]=O + CC(C)CC([O])[SiH3]; 91.4
methylthio: CSC(CC(C)C)OC(C)=O; CSC([O])CC(C)C + C[C]=O; 95.9
isopropenyl: C=C(C)C(CC(C)C)OC(C)=O; C=C(C)C([O])CC(C)C + C[C]=O; 99.9
H: CC(=O)OCCC(C)C; C[C]=O + CC(C)CC[O]; 100.1
4-pyridyl: CC(=O)OC(CC(C)C)c1ccncc1; C[C]=O + CC(C)CC([O])c1ccncc1; 100.4
propynyl: CC#CC(CC(C)C)OC(C)=O; CC#CC([O])CC(C)C + C[C]=O; 100.4
isopropyl: CC(=O)OC(CC(C)C)C(C)C; C[C]=O + CC(C)CC([O])C(C)C; 100.8

### Proton affinity

substituent: molecule; product; proton affinity (kcal/mol)
cyano: CON1CC(C#N)CC1=O; CON1CC(C#N)CC1=[OH+]; 206.9
nitro: CON1CC([N+](=O)[O-])CC1=O; CON1CC([N+](=O)[O-])CC1=[OH+]; 207.5
chloro: CON1CC(Cl)CC1=O; CON1CC(Cl)CC1=[OH+]; 212.1
carboxy: CON1CC(C(=O)O)CC1=O; CON1CC(C(=O)O)CC1=[OH+]; 213.2
mercapto: CON1CC(S)CC1=O; CON1CC(S)CC1=[OH+]; 213.8
methylsulfonyl: CON1CC(S(C)(=O)=O)CC1=O; CON1CC(S(C)(=O)=O)CC1=[OH+]; 213.8
ethynyl: C#CC1CC(=O)N(OC)C1; C#CC1CC(=[OH+])N(OC)C1; 214.5
methyl: CON1CC(C)CC1=O; CON1CC(C)CC1=[OH+]; 214.8
hydroxy: CON1CC(O)CC1=O; CON1CC(O)CC1=[OH+]; 215.9
H: CON1CCCC1=O; CON1CCCC1=[OH+]; 216.2
acetoxy: CON1CC(OC(C)=O)CC1=O; CON1CC(OC(C)=O)CC1=[OH+]; 217.0
benzyl: CON1CC(Cc2ccccc2)CC1=O; CON1CC(Cc2ccccc2)CC1=[OH+]; 219.0